Geometry, calculated (gas phase, Å, at the energy minimum)

39
C11H21NO4S2
H 1.4416 -0.9917 -3.4517
H -0.3666 2.9145 -1.3649
C -0.4658 -0.8384 1.4698
C -0.9317 2.3166 -0.6527
H -0.9942 -2.2059 -0.0373
H -1.9234 3.7833 0.6426
C -1.0495 0.4096 0.8116
C 0.0371 0.0283 -1.3865
H -1.9039 2.0800 -1.0929
O 1.8363 0.4623 1.8548
H 1.6825 0.2749 -5.5636
C 1.5840 0.8067 -4.6184
C -0.0511 -1.8131 0.3531
H -0.1233 -0.3265 -3.9406
S -1.5307 1.7807 1.9188
H 0.1650 1.0565 3.8497
H -0.5843 -2.6005 3.6464
H 2.5776 1.0739 -4.2647
H -0.1958 3.5536 0.9662
H -0.9294 -0.2862 -1.8131
C -0.1985 1.0391 -0.2848
C 0.7513 -1.1811 -0.7853
O 0.7993 0.6674 -2.3907
H -1.9731 0.0343 0.3606
O -1.5062 -1.3396 2.2640
H -1.1062 -3.3848 2.1416
H 0.9250 -0.2198 4.6912
S 1.0201 -0.5112 2.5146
N 0.3737 0.0680 3.8955
H 0.7739 1.3096 0.1268
H -2.3158 -2.8375 3.3164
H 0.9176 -1.9462 -1.5436
H 1.7289 -0.8511 -0.4301
H 0.5046 -2.6474 0.7770
C 0.8852 -0.0616 -3.6007
C -1.3498 -2.6156 2.8738
C -1.1168 3.0554 0.6704
H 1.0206 1.7217 -4.7893
O 1.5921 -1.7780 2.8658

Structure: CCO[C@H]1CC[C@@](OC)(S(N)(=O)=O)[C@H]2SCC[C@@H]21

25
C7H15NO2
H 1.7416 -2.2988 -0.8005
C -1.1227 0.9658 0.6799
H -2.0382 0.7928 0.1029
C 1.2004 1.4273 0.3842
C -0.1831 1.9795 0.0419
H 2.3071 -1.6206 -3.1302
C 1.3044 -1.9659 -2.8880
H 1.2261 -3.0216 -3.1433
H 1.7088 -0.6813 0.7817
C 1.0172 -1.7574 -1.4207
O 1.0957 -0.3744 -1.1458
N -0.3390 -0.2521 0.7874
H -2.5974 1.0688 3.5890
H -0.8061 -1.0944 0.4955
O -1.4930 1.4707 1.9493
C 0.9843 -0.0672 0.2388
H 1.4625 1.6590 1.4151
C -2.3266 0.5822 2.6567
H 0.0200 -2.1443 -1.1777
H -0.3225 1.9811 -1.0376
H -0.3709 2.9756 0.4315
H 1.9880 1.7734 -0.2789
H -1.8109 -0.3550 2.8737
H 0.5927 -1.4081 -3.4933
H -3.2386 0.3652 2.0887

Structure: CCO[C@H]1CC[C@H](OC)N1

24
C7H14O2S
C -1.0721 0.1525 -1.4773
H 3.0493 -1.7897 2.4923
H 0.8585 -0.7552 -1.6666
C 0.4162 0.2360 -1.7552
H 2.0832 1.1827 -0.7017
S -1.2246 0.0962 0.3547
H -3.5058 0.3563 -2.3798
C 0.9951 1.1567 -0.6897
H -3.4698 2.1341 -2.4373
C 0.5189 0.6087 0.6410
H 0.6093 2.1663 -0.8250
O 1.3482 -0.4645 0.9936
H -3.3937 1.2960 -0.8706
O -1.6848 1.2807 -2.0409
C 2.0176 -2.1325 2.5380
C -3.0914 1.2582 -1.9195
H -1.5352 -0.7568 -1.8699
H 0.0286 -1.3323 2.3144
C 1.0672 -0.9902 2.2795
H 1.8348 -2.5566 3.5241
H 1.1892 -0.1989 3.0282
H 1.8787 -2.9136 1.7933
H 0.5718 0.6108 -2.7652
H 0.5108 1.3552 1.4395

Structure: CCO[C@H]1CC[C@H](OC)S1

44
C19H20N2O2S
H 0.1928 1.3445 0.1487
C 2.2526 -5.0867 -2.4139
H 2.8761 -4.3002 -2.8484
C 0.7538 -1.1082 -0.9901
H -1.0034 -0.4041 -2.0380
C 1.2603 -2.2475 -1.8794
N -1.6657 -4.4173 -1.1329
H 2.1331 6.2715 4.6229
H 1.2659 -0.1837 -1.2578
O -1.2864 -0.1208 -0.0370
C 0.7278 5.2385 3.3822
H 1.9087 -6.1013 -4.2721
C -2.7808 -2.6334 -0.8925
H -1.5844 8.2837 3.9352
C -0.9808 4.1777 1.9742
C -0.9370 7.4322 3.7816
S -1.5117 2.2904 -1.3575
C -0.8583 1.1817 -0.0623
C -1.4321 -2.2477 -1.0482
C -1.3687 6.3737 2.9940
H 0.9873 -1.3249 0.0561
H -1.5138 -5.3948 -1.2976
H 2.3500 -2.2587 -1.8719
C 2.2860 -6.3243 -3.2764
H 1.6686 -7.1068 -2.8399
H 1.3684 4.3838 3.2199
H -2.7938 1.7788 0.6851
C -1.3607 3.2615 1.2822
C -0.7508 -3.4306 -1.2045
C 0.3230 7.3988 4.3704
C 1.1529 6.3006 4.1687
N -2.9180 -3.9535 -0.9507
H 0.6569 8.2247 4.9819
H 0.9352 -2.0970 -2.9117
C -0.5384 5.2666 2.7877
H 2.6337 -5.2997 -1.4083
C -1.8154 2.1800 0.4553
H -3.6446 -2.0117 -0.7336
H 1.1944 -3.8639 -0.4549
H 3.3060 -6.6943 -3.3655
C -0.7607 -0.9229 -1.1024
C 0.7124 -3.5946 -1.4063
O 0.9049 -4.6539 -2.3250
H -2.3456 6.3936 2.5328

Structure: CCO[C@H]1CC[C@H](O[C@H]2S[C@@H]2C#Cc2ccccc2)c2cn[nH]c21

44
C19H20N2O2S
C -1.3099 1.0158 -1.1614
C -0.4781 2.1387 -1.3690
H -2.7601 -1.3299 0.4560
C 6.2755 -0.0688 3.2347
C 1.8185 -1.9729 -0.7492
C -3.4367 0.6870 0.2522
H 1.4023 -2.9690 -0.8234
H -3.3885 0.6667 1.3414
H -2.5250 3.3894 0.5365
O -4.6696 1.3514 0.0008
N -1.9958 2.7504 -0.0281
C -3.3546 -0.7613 -0.2600
C -2.2775 1.4573 -0.2871
H 4.4727 0.5401 2.2350
C -5.0332 1.4634 -1.3666
H 1.0295 0.0455 -0.3624
H -7.0568 1.9605 -0.8556
C 3.8917 -1.6653 0.8633
S 1.8646 -1.1077 -2.3764
C -1.3094 -0.3727 -1.7048
H -2.6826 -1.9958 -1.8932
H 5.7988 -3.4457 1.4190
H -5.9978 3.3586 -1.0666
C 7.1943 -1.0955 3.4284
H -0.9304 -0.3900 -2.7307
C -6.2388 2.3677 -1.4465
N -0.9029 3.1928 -0.6804
H -6.5688 2.4622 -2.4800
H -4.2000 1.8745 -1.9467
H -5.2723 0.4754 -1.7715
C 2.9441 -1.8153 0.1268
C -2.7209 -0.9360 -1.6430
C 5.9376 -2.5038 1.9300
H 0.4003 2.2251 -1.9875
H -3.3114 -0.4368 -2.4114
C 5.1887 -0.2538 2.3913
C 5.0101 -1.4751 1.7321
H 8.0399 -0.9486 4.0850
O -0.4822 -1.2693 -0.9378
C 7.0231 -2.3110 2.7735
H -4.3609 -1.1808 -0.2438
C 0.8310 -0.8845 -0.8836
H 7.7363 -3.1096 2.9193
H 6.4053 0.8768 3.7413

Structure: CCO[C@H]1CC[C@H](O[C@@H]2S[C@H]2C#Cc2ccccc2)c2cn[nH]c21